Calculated loss of hydrogen bromide by substituent (gas phase, 298.15 K, from a machine-learned potential, ±3 kJ/mol)

substituent: molecule, product, reaction enthalpy (kJ/mol)
- formyl: CC(=O)NC(Br)CCC=O, CC(=O)NC=CCC=O + Br, 64
- vinyl: C=CCCC(Br)NC(C)=O, C=CCC=CNC(C)=O + Br, 64
- H: CCC(Br)NC(C)=O, CC=CNC(C)=O + Br, 65
- isopropenyl: C=C(C)CCC(Br)NC(C)=O, C=C(C)CC=CNC(C)=O + Br, 65
- amino: CC(=O)NC(Br)CCN, CC(=O)NC=CCN + Br, 68
- fluoro: CC(=O)NC(Br)CCF, CC(=O)NC=CCF + Br, 71